Electron affinities of radicals (computed, gas phase, 298.15 K, ±1.9 kJ/mol)

radical: anion; electron affinity (kJ/mol)
[CH2]C(=O)NC=[N+](C)[O-]: [CH2-]C(=O)NC=[N+](C)[O-]; 212